Isomers, computed (gas phase, 298.15 K):

C16H21F3N2O (±0.3 kcal/mol):

isomer: relative enthalpy (kcal/mol)
CN(Cc1cnccc1C(F)(F)F)[C@H]1C[C@H]2CCCO[C@H]2C1: 0.0
CN(Cc1cnccc1C(F)(F)F)[C@H]1C[C@@H]2CCCO[C@@H]2C1: 0.9
CN(Cc1cnccc1C(F)(F)F)[C@H]1C[C@H]2CCCO[C@@H]2C1: 2.1
CN(Cc1cnccc1C(F)(F)F)[C@H]1C[C@@H]2CCCO[C@H]2C1: 2.4

C8H6F3NO2 (±0.6 kcal/mol):

O=C(O)Cc1cccnc1C(F)(F)F: 0.0
COC(=O)c1cccnc1C(F)(F)F: 13.6
Cc1ccc([N+](=O)[O-])cc1C(F)(F)F: 66.8

C6H10O4 (±0.5 kcal/mol):

C[C@H](CCC(=O)O)C(=O)O: 0.0
CC(=O)OCCCC(=O)O: 8.6
CC(=O)C[C@H](O)OC(C)=O: 18.4
CCOC(=O)COC(C)=O: 19.4
CCCC(=O)OC(=O)CO: 24.8
COC(=O)CCC(=O)CO: 29.5
O=C(O)[C@H]1C[C@H](CO)CO1: 31.6
COC[C@H](CC=O)C(=O)O: 37.1
CCCOC(=O)[C@H](O)C=O: 37.1
COCCO/C=C/C(=O)O: 52.5
CC(=O)CC(O)(O)[C@H]1CO1: 53.3
C=C[C@H](O)C(=O)OCOC: 55.1

C9H14F2O2 (±0.2 kcal/mol):

CC(C)(C)/C(O)=C/C(=O)CC(F)F: 0.0
CC(C)(C)/C(O)=C\C(=O)CC(F)F: 14.8